Geometry (computed, gas phase, Å, at the energy minimum)

20
C8H9NO2
H -2.355 3.360 -0.454
H -1.872 2.871 1.262
C 0.174 -1.702 -0.186
C -0.453 2.476 -0.243
H 0.300 1.941 1.673
O -1.995 -2.569 -0.472
C -0.796 -2.743 -0.464
C -1.623 2.924 0.210
H 2.943 0.009 0.285
C 0.787 0.393 0.289
C 0.590 1.837 0.625
H -0.230 2.533 -1.303
N -0.270 -0.432 0.073
C 1.554 -1.689 -0.131
H -0.962 -4.544 -0.886
O -0.230 -3.939 -0.716
H 2.191 -2.540 -0.292
C 1.940 -0.363 0.166
H -1.241 -0.167 0.060
H 1.548 2.344 0.504

Structure: C=CCc1ccc(C(=O)O)[nH]1